# Enthalpies of homolysis of methylthiocyclohexane, CSC1CCCCC1, computed (gas phase, 298.15 K, from a machine-learned potential, ±0.5 kcal/mol)

bond	radicals formed	enthalpy of homolysis (kcal/mol)
C-H	CSC1CC[CH]CC1 + hydrogen atom, [H]	99.2
C-H	CSC1C[CH]CCC1 + hydrogen atom, [H]	99.0
C-H	CSC1[CH]CCCC1 + hydrogen atom, [H]	98.9
C-H	[CH2]SC1CCCCC1 + hydrogen atom, [H]	93.2
C-H	CS[C]1CCCCC1 + hydrogen atom, [H]	92.6
C-S	methyl radical, [CH3] + [S]C1CCCCC1	73.6
C-S	C[S] + [CH]1CCCCC1	72.8